Computed enthalpies of isomers of C5H7NO4 (gas phase, 298.15 K, ±0.8 kJ/mol)

isomer	relative enthalpy (kJ/mol)
NC(=O)[C@H]1C[C@@H](O)OC1=O	0
NC(=O)[C@H]1C[C@H](O)OC1=O	5